Vibrations, calculated (isolated molecules, harmonic)

C=C(C)[C@@H]1CC[C@H](C(=O)O)C1, C9H14O2

Harmonic vibrations (cm^-1): 29, 47, 71, 149, 193, 203, 242, 300, 307, 344, 426, 502, 534, 543, 607, 608, 680, 733, 768, 794, 812, 880, 909, 913, 945, 972, 983, 1003, 1034, 1049, 1063, 1090, 1115, 1158, 1181, 1195, 1234, 1275, 1304, 1308, 1318, 1328, 1344, 1348, 1376, 1420, 1427, 1458, 1486, 1493, 1501, 1505, 1511, 1700, 1805, 3033, 3035, 3053, 3056, 3077, 3096, 3100, 3106, 3115, 3127, 3130, 3138, 3226, 3770
Zero-point energy: 571.7 kJ/mol
Entropy at 298.15 K (vibrations below 60 cm^-1 counted as 60): 433.2 J/(mol K)
Rotational constants (GHz): 2.220, 0.686, 0.614

COCC/C(O)=N/O, C4H9NO3

Harmonic vibrations (cm^-1): 56, 64, 97, 204, 239, 243, 266, 334, 338, 404, 524, 567, 626, 694, 856, 892, 939, 1013, 1040, 1095, 1175, 1187, 1212, 1243, 1258, 1291, 1333, 1367, 1425, 1462, 1481, 1490, 1501, 1512, 1530, 1738, 2990, 2997, 3033, 3052, 3060, 3136, 3144, 3742, 3872
Zero-point energy: 369.2 kJ/mol
Entropy at 298.15 K (vibrations below 60 cm^-1 counted as 60): 396.8 J/(mol K)
Rotational constants (GHz): 3.957, 1.053, 1.005

COCC/C(O)=N\O, C4H9NO3

Harmonic vibrations (cm^-1): 41, 87, 114, 132, 232, 263, 279, 338, 349, 404, 477, 524, 607, 658, 813, 886, 997, 1013, 1075, 1081, 1172, 1184, 1222, 1236, 1247, 1308, 1320, 1393, 1427, 1442, 1482, 1492, 1500, 1514, 1535, 1744, 2988, 2997, 3033, 3052, 3088, 3143, 3150, 3779, 3857
Zero-point energy: 368.9 kJ/mol
Entropy at 298.15 K (vibrations below 60 cm^-1 counted as 60): 397.8 J/(mol K)
Rotational constants (GHz): 3.597, 1.039, 0.870

CO[C@@]1(NC(C)=O)CC[C@@H]2CCC[C@H]2S1, C11H19NO2S

Harmonic vibrations (cm^-1): 30, 40, 55, 69, 74, 102, 109, 165, 188, 217, 235, 263, 306, 312, 332, 359, 388, 427, 438, 493, 519, 533, 572, 598, 616, 653, 752, 767, 788, 827, 902, 910, 915, 924, 969, 988, 991, 1008, 1022, 1028, 1056, 1068, 1096, 1112, 1136, 1154, 1174, 1180, 1186, 1199, 1229, 1244, 1252, 1272, 1277, 1285, 1304, 1319, 1324, 1341, 1348, 1376, 1385, 1402, 1410, 1475, 1476, 1480, 1491, 1494, 1496, 1500, 1501, 1508, 1518, 1521, 1766, 3001, 3020, 3022, 3029, 3041, 3052, 3054, 3066, 3069, 3081, 3088, 3095, 3106, 3122, 3131, 3139, 3153, 3159, 3624
Zero-point energy: 773.4 kJ/mol
Entropy at 298.15 K (vibrations below 60 cm^-1 counted as 60): 533.6 J/(mol K)
Rotational constants (GHz): 0.862, 0.386, 0.337

c1coc([SiH2]Cc2cccs2)c1, C9H10OSSi

Harmonic vibrations (cm^-1): 17, 38, 41, 74, 108, 190, 227, 285, 306, 444, 490, 496, 571, 598, 606, 640, 679, 697, 702, 734, 759, 762, 795, 838, 843, 868, 880, 888, 900, 913, 921, 954, 1026, 1050, 1086, 1098, 1108, 1145, 1183, 1191, 1224, 1238, 1284, 1392, 1400, 1447, 1480, 1500, 1572, 1595, 2243, 2260, 3042, 3095, 3203, 3222, 3254, 3256, 3266, 3286
Zero-point energy: 427.1 kJ/mol
Entropy at 298.15 K (vibrations below 60 cm^-1 counted as 60): 455.3 J/(mol K)
Rotational constants (GHz): 1.273, 0.489, 0.406